Tautomers (computed, isolated molecules, 298.15 K, ±0.018 eV):

tautomer A	tautomer B	ΔH (A to B) (eV)	ΔG (A to B) (eV)
CCC1=C(O)OC1	CCC1COC1=O	-1.405	-1.362
COC(=O)C1=C(O)OC1	COC(=O)C1COC1=O	-0.951	-0.947
COC(O)=C1COC1=O	COC(=O)C1COC1=O	-0.848	-0.851
COc1ccc(C2=C(O)OC2)cc1	COc1ccc(C2COC2=O)cc1	-1.184	-1.158